## Conformers, calculated (isolated molecules, atoms numbered as in the SMILES, hydrogens last, from a machine-learned potential, ±0.4 kJ/mol)

### CS(=O)(=O)[C@H]1C[C@H]1CF

conformer,shape,energy above the lowest (kJ/mol)
1,C1-S2-C5-C6 -146°; C6-C7-C8-F9 151°,0.0
2,C1-S2-C5-C6 90°; C6-C7-C8-F9 -88°,8.6
3,C1-S2-C5-C6 -146°; C6-C7-C8-F9 -85°,9.7
4,C1-S2-C5-C6 84°; C6-C7-C8-F9 156°,12.8
5,C1-S2-C5-C6 9°; C6-C7-C8-F9 17°,22.1

### CS(=O)(=O)[C@H]1C[C@H]1F

conformer,shape,energy above the lowest (kJ/mol)
1,C1-S2-C5-C6 -131°,0.0
2,C1-S2-C5-C6 92°,9.8
3,C1-S2-C5-C6 -29°,13.3

### CS(=O)(=O)[C@H]1C[C@H]1N

conformer,shape,energy above the lowest (kJ/mol)
1,C1-S2-C5-C6 -142°; C6-C7-N8-H16 -91°; hydrogen bond N8-H···O3 2.18 Å,0.0
2,C1-S2-C5-C6 89°; C6-C7-N8-H16 156°; hydrogen bond N8-H···O4 2.23 Å,4.0
3,C1-S2-C5-C6 -7°; C6-C7-N8-H16 141°,8.7
4,C1-S2-C5-C6 79°; C6-C7-N8-H16 -82°; hydrogen bond N8-H···O4 2.13 Å,10.7

### CS(=O)(=O)[C@H]1C[C@H]1O

conformer,shape,energy above the lowest (kJ/mol)
1,C1-S2-C5-C6 -145°; C6-C7-O8-H16 36°; hydrogen bond O8-H···O3 1.98 Å,0.0
2,C1-S2-C5-C6 2°; C6-C7-O8-H16 123°; hydrogen bond O8-H···O3 2.10 Å,12.2
3,C1-S2-C5-C6 -31°; C6-C7-O8-H16 -82°,30.2